## Geometry, computed (isolated molecules, Å, at the energy minimum)

39
C11H16BN5O5S
H 4.2248 -1.7103 -2.4452
C -1.5551 -2.0134 4.4608
H -1.4599 0.1038 4.9745
S -1.8301 -3.1453 5.6722
C -1.7691 -0.5616 4.1722
H 1.8098 2.1838 -2.0091
H 0.2588 -1.8849 1.8075
O 2.8760 -0.1551 -2.6740
B 2.3267 0.0822 -1.4578
H -2.2562 1.7209 -2.3735
H -0.9557 0.2838 -3.4256
C 1.8695 1.5627 -1.1160
N 0.3493 0.8021 0.7561
H -1.4695 -1.9007 1.4488
N -0.8020 -3.9991 3.5726
C -0.7303 -1.7609 2.2399
O -1.5386 1.8789 0.2577
H -2.3476 3.3779 -3.0417
C -1.6776 2.5767 -2.7416
O -0.9355 3.1068 -1.6223
C -0.9150 -0.3741 2.8995
C -0.5780 2.2203 -0.6997
H 2.5548 -2.2085 -2.7541
C -0.9939 -2.6675 3.3992
O -1.6031 0.5620 2.0610
C 0.5667 1.5813 -0.4022
H 1.6716 -0.6264 0.2028
N -0.3382 0.9260 -3.9129
H -2.8157 -0.3562 3.9435
H 3.5237 -1.4904 -4.0618
O 2.1622 -0.9365 -0.5707
H 0.5681 0.8925 -3.4669
C 3.3173 -1.4713 -2.9965
N -1.1894 -4.4155 4.7262
H 0.0591 0.0441 3.1509
H -1.2929 2.4693 -4.7154
H 2.6347 2.0116 -0.4735
C -0.8819 1.0390 1.0583
N -0.8378 2.2521 -3.8433

Structure: COB(O)Cc1nc(O[C@@H]2Cc3nnsc3C2)oc1OCNN

40
C12H18BN5O4
H -2.3293 2.7670 2.2288
H -1.0102 -2.0009 1.5959
N -0.2854 -3.2571 -2.0433
C 0.3319 -1.9267 -0.0845
N 1.5522 -1.6254 -0.5229
O -0.2323 -4.5170 -1.3531
H -0.1866 0.2718 3.1743
H -0.3678 -0.8140 -2.6378
C -2.5294 1.7163 2.0155
H 2.4536 3.5323 -3.1105
H 2.7600 -0.5530 2.4218
H -2.2695 -0.1771 3.0010
H -2.0802 -1.1342 -2.3541
N -0.7519 1.9305 0.2751
C -0.2737 1.2156 -0.8094
H -1.6158 -2.6100 -0.5316
O 1.8166 0.7621 -2.2479
H -3.6055 1.5906 1.8976
H 0.6824 -4.7808 -1.4759
B 1.0250 1.6244 -1.5515
C 2.4226 -1.1824 0.3901
H -0.3094 2.7414 0.6705
H 3.4190 -0.9446 0.0427
C -0.7407 -2.2605 -1.0874
C -1.1797 0.1828 -0.9379
O 1.3866 2.9323 -1.4434
H 3.3983 2.6618 -1.8940
O -0.6653 1.0688 3.4307
C -2.0481 0.8740 3.1960
C -1.1171 -0.9840 -1.8641
C 2.0610 -0.9723 1.7116
H 1.6362 -0.1681 -2.0616
H 2.8577 4.3280 -1.5777
N 0.8298 -1.2502 2.1551
C -1.8494 1.3115 0.7569
H -2.5926 1.1723 4.0930
C 2.5964 3.3818 -2.0419
H -1.0311 -3.3912 -2.7194
N -2.1483 0.2458 0.0333
C -0.0101 -1.7615 1.2604

Structure: COB(O)c1[nH]c(CCO)nc1C[C@@H](NO)c1cnccn1

38
C13H15BF4N2O3
H 2.0088 1.5702 -1.7558
C -0.3490 1.2323 2.2085
O -2.2335 4.5066 0.5203
O -1.8640 3.2985 -1.9569
H -0.2476 -2.8051 -3.1126
C -0.3152 1.4032 0.8270
H -2.3222 4.3882 -0.4345
C -0.9834 2.1901 2.9939
C 1.7007 2.5901 -1.5481
O 0.3977 2.8084 -2.0693
H -2.1382 4.0120 3.0033
F 0.6067 -5.2177 -0.3344
H 0.1301 0.3742 2.6583
C 1.2853 -3.1612 1.5605
F -0.0013 -3.3914 1.8543
C 0.0011 -0.7852 0.2097
H 1.7301 2.7532 -0.4727
H 2.6013 -2.7854 -0.0198
H 1.1622 -1.4269 -1.4285
H -0.7134 -1.0762 0.9846
N -0.9238 -2.8606 -2.3633
C -1.5752 3.4325 1.0263
H -1.5608 -3.6170 -2.5677
C 1.5312 -2.9377 0.0924
H 1.4926 -4.1101 -1.7456
C 0.8879 -3.9781 -0.8471
F 1.9910 -4.1971 2.0139
C -0.2920 -3.0265 -1.0858
F 1.6589 -2.0850 2.2701
H 2.3687 3.2903 -2.0435
H -1.0034 2.0735 4.0684
C -0.8690 2.5366 0.2077
C 0.6190 -1.8731 -0.5955
C -1.6118 3.2777 2.4116
N 0.2873 0.4345 -0.0115
H -1.6753 3.5537 -2.8637
B -0.7294 2.8365 -1.3241
H -1.0519 -3.2280 -0.3305

Structure: COB(O)c1c(O)cccc1/N=C/[C@@H]1[C@@H](N)[C@H](F)[C@@H]1C(F)(F)F

38
C13H15BF4N2O3
N 1.2356 -0.2494 0.2197
O -0.4216 3.8616 2.2271
H 2.5762 1.2555 4.2859
O -1.6244 2.7812 -0.0383
H 1.0491 -1.8002 -1.6907
H -2.5026 -0.2174 -2.8678
C 0.3642 2.7540 2.2178
C 1.2103 0.7285 1.2433
H 1.7380 2.6350 -2.5941
H 1.0989 3.2511 4.1576
H -2.4848 -2.2091 -0.5778
F -1.0409 -4.9176 0.5799
H 1.6427 0.9347 -2.0801
C 1.1499 2.5405 3.3461
F 0.8463 -3.9073 0.8547
H 2.1218 2.1770 -0.9190
C 2.0075 0.5102 2.3610
H -1.0636 3.7915 1.5093
C 1.4850 1.9667 -1.7756
H -0.1465 -3.9074 -1.5808
H -1.0812 0.4667 -2.4390
H -0.8905 -1.9733 -3.1497
F -2.6593 -3.5163 -2.0937
C 0.1244 -0.7842 -0.0952
C 1.9700 1.4240 3.4068
H 2.6216 -0.3768 2.4073
N -1.7534 -0.2489 -2.1889
C 0.0723 -1.7674 -1.2174
C -1.8829 -2.6403 -1.3771
F -0.9932 -2.9359 1.4186
B -0.3681 2.2456 -0.1906
O 0.1115 2.1789 -1.4632
C -1.1482 -1.5604 -2.1684
H -0.8031 -0.5269 0.4210
C -0.5358 -3.1653 -0.8863
C -0.4301 -3.7312 0.4992
C 0.4054 1.8768 1.1170
H -2.0003 3.0555 -0.8784

Structure: COB(O)c1c(O)cccc1/N=C/[C@@H]1[C@H](N)[C@@H](F)[C@@H]1C(F)(F)F

46
C16H23BN2O3S
C 1.0536 -2.6740 0.2899
H 0.6073 3.9546 3.0716
H 1.5646 1.8486 4.2269
B 0.2551 -1.1819 -2.3772
C 2.5774 -1.8075 -2.7012
C -2.2896 1.7154 -2.5939
H 2.4708 -2.7389 -2.1424
C 0.8017 1.6756 1.5676
H 1.7759 0.0962 -0.6725
C -0.1281 -1.9014 0.3417
N 0.8064 -3.9498 0.0001
H 0.4132 2.2487 0.7221
C -0.7484 -0.0556 -1.9135
C -1.8522 1.3356 -0.2657
N -0.5309 -4.0038 -0.1220
O 2.0766 0.1355 0.2426
C -0.0613 1.9179 2.8072
C 0.9793 0.2243 1.1362
C -0.3321 3.4103 2.9565
H -0.9478 3.6157 3.8325
C -1.4287 0.6691 -2.9096
H -0.9650 -4.8770 -0.3538
C -2.4954 2.0513 -1.2633
H -0.8415 3.8081 2.0782
H -2.0403 1.5837 0.7703
H 1.8053 2.0606 1.7654
H -0.0224 1.5735 4.9464
O 1.5804 -0.8697 -2.3169
H -1.0252 1.4138 2.6853
H -1.0227 -0.3456 1.4350
H 1.2711 -0.3681 2.0084
C -0.9721 0.2915 -0.5684
H -2.8057 2.2413 -3.3847
O -0.2227 -2.3517 -2.8955
H 0.4606 -2.9837 -3.1288
H -1.2620 -0.9835 -4.5726
H 3.5426 -1.3684 -2.4709
H -3.1734 2.8529 -1.0056
H -2.1950 -2.6910 -0.0210
C -0.3159 -0.4330 0.6049
C 0.5953 1.3715 4.0711
H 2.5232 -2.0036 -3.7727
H 0.7569 0.2953 4.0209
C -1.1299 -2.8131 0.0724
S -1.1747 0.3493 -4.6429
H 2.0653 -2.3394 0.4417

Structure: COB(O)c1c(S)cccc1[C@@H](c1cn[nH]c1)[C@@H](O)CC(C)C